Isomers (calculated, gas phase, 298.15 K)

C8H7Br2NO2 (±0.02 eV)

isomer: relative enthalpy (eV)
O=[N+]([O-])c1ccc([C@@H](Br)CBr)cc1: 0.000
O=[N+]([O-])c1ccc(CC(Br)Br)cc1: 0.122

C7H8N2O2 (±0.009 eV)

C#CCCC(=O)/N=C/C(N)=O: 0.000
C#CCCC(=O)/N=C\C(N)=O: 0.096

C7H9F3O2 (±0.01 eV)

C=CO[C@@H](/C=C/OC)C(F)(F)F: 0.000
C=CO[C@@H](/C=C\OC)C(F)(F)F: 0.030

C10H14N4O5S (±0.04 eV)

NC[C@@H]1OCN[C@H]1S(=O)(=O)N(C(=O)O)c1ccccn1: 0.000
NNc1cc(NC(=O)[C@@H]2COCO2)cc(S(N)(=O)=O)c1: 0.893
C=C(NC(=O)CSc1nnoc1OCNC(C)=O)OC: 1.815

C8H15F2N3O2 (±0.011 eV)

CC[C@@]1(NC)OC[C@@H](C(N)=O)N1C(F)F: 0.000
CC[C@@]1(NC)OC[C@H](C(N)=O)N1C(F)F: 0.126

C8H14N2OSi (±0.02 eV)

CC(=O)c1cc([Si](C)(C)C)[nH]n1: 0.000
COc1ccnc([Si](C)(C)C)n1: 0.054
C[Si](C)(C)[C@@H]1C(=O)N[C@H]1CC#N: 0.076
C[Si](C)(C)c1cncc(CO)n1: 0.222
C[Si](C)(CCO)c1cncnc1: 0.266
Nc1ccc(C[C@@](N)(O)[SiH3])cc1: 0.965
C[Si](C)(C)c1cc([C@@H]2CO2)n[nH]1: 1.360
C[Si](C)(CNO)c1cccnc1: 1.770

C6H11NO4S (±0.01 eV)

CS(=O)(=O)/C=N\C(=O)CCCO: 0.000
CS(=O)(=O)/C=N/C(=O)CCCO: 0.056

C6H9ClO2 (±0.008 eV)

C/C(O)=C/C(=O)CCCl: 0.000
C/C(O)=C\C(=O)CCCl: 0.422